A distorted molecule, computed positions (nm) and forces (kJ/mol/nm, ±9). Atoms in the order of the SMILES, hydrogens last

CO[C@H]1C[C@@H]1CCO:

Energy above the relaxed shape: 239.6 kJ/mol

C1: at (0.1596, 0.2114, 0.1450); force (-2689, -2286, 2974)
O2: at (0.1364, 0.0904, 0.0786); force (5809, -1096, 1298)
C3: at (0.0229, 0.0566, 0.0278); force (-6025, 3423, 6496)
C4: at (-0.0220, 0.1290, -0.0873); force (-2333, 4151, -4880)
C5: at (0.0013, -0.0132, -0.0896); force (-1772, -3464, -1467)
C6: at (-0.1122, -0.1129, -0.0970); force (1934, -1788, -2823)
C7: at (-0.0738, -0.2469, -0.0398); force (-2879, -1083, 3119)
O8: at (-0.0489, -0.2420, 0.1080); force (336, 547, -1730)
H9: at (0.2573, 0.2269, 0.1816); force (1136, -575, -14)
H10: at (0.0879, 0.2181, 0.2337); force (861, -242, -646)
H11: at (0.1299, 0.2874, 0.0886); force (-899, 3259, -2662)
H12: at (-0.0694, 0.0619, 0.1151); force (2178, -795, -2063)
H13: at (-0.1328, 0.1614, -0.1146); force (2331, -556, 1130)
H14: at (0.0528, 0.1900, -0.1499); force (-1069, -874, 1290)
H15: at (0.0900, -0.0450, -0.1284); force (2069, -884, -1514)
H16: at (-0.2006, -0.0799, -0.0572); force (-1882, 1016, 1389)
H17: at (-0.1415, -0.1389, -0.2048); force (631, 674, 1020)
H18: at (0.0073, -0.2974, -0.0816); force (1385, -346, -1052)
H19: at (-0.1618, -0.3206, -0.0422); force (1082, 1114, -312)
H20: at (0.0260, -0.1810, 0.1125); force (-203, -195, 446)